# Electron affinities of radicals, calculated (gas phase, 298.15 K, machine-learned potential, ±2 kJ/mol)

{"radical": "C=Cc1cccc(C=CC[O])c1", "anion": "C=Cc1cccc(C=CC[O-])c1", "electron_affinity_kj_per_mol": 215.0}
{"radical": "C=C[CH]C(=O)C(=O)C(C)(C)C", "anion": "C=C[CH-]C(=O)C(=O)C(C)(C)C", "electron_affinity_kj_per_mol": 223.3}
{"radical": "O=CCCC(=O)[CH]c1ccccc1", "anion": "O=CCCC(=O)[CH-]c1ccccc1", "electron_affinity_kj_per_mol": 224.6}
{"radical": "O=CC[CH]C(=O)Cc1ccccc1", "anion": "O=CC[CH-]C(=O)Cc1ccccc1", "electron_affinity_kj_per_mol": 230.5}
{"radical": "O=C[CH]CC(=O)Cc1ccccc1", "anion": "O=C[CH-]CC(=O)Cc1ccccc1", "electron_affinity_kj_per_mol": 239.2}
{"radical": "CC[C](C=O)C=CC(=O)O", "anion": "CC[C-](C=O)C=CC(=O)O", "electron_affinity_kj_per_mol": 260.7}
{"radical": "C#CC[CH]C(=O)C(=O)O", "anion": "C#CC[CH-]C(=O)C(=O)O", "electron_affinity_kj_per_mol": 288.7}
{"radical": "[NH]C(=O)c1ncc(Cl)cn1", "anion": "[NH-]C(=O)c1ncc(Cl)cn1", "electron_affinity_kj_per_mol": 297.7}
{"radical": "[C]#CCCC(=O)C(=O)O", "anion": "[C-]#CCCC(=O)C(=O)O", "electron_affinity_kj_per_mol": 309.8}
{"radical": "CCC(C=O)C=CC([O])=O", "anion": "CCC(C=O)C=CC(=O)[O-]", "electron_affinity_kj_per_mol": 367.2}